Computed electron affinities of radicals (isolated molecules, 298.15 K, from a machine-learned potential, ±0.5 kcal/mol)

radical: anion | electron affinity (kcal/mol)
N[C](N)C(=O)NCCF: N[C-](N)C(=O)NCCF | 20.3
N[C](N)C(=O)NCC=O: N[C-](N)C(=O)NCC=O | 24.5
N[C](N)C(=O)NCF: N[C-](N)C(=O)NCF | 24.5
N[C](O)C(=O)NCC=O: N[C-](O)C(=O)NCC=O | 28.0
N[C](F)C(=O)NCC=O: N[C-](F)C(=O)NCC=O | 30.4
N[C](O)C(=O)NCCO: N[C-](O)C(=O)NCCO | 31.1
N[C](F)C(=O)NCS: N[C-](F)C(=O)NCS | 31.2
N[C](F)C(=O)NCO: N[C-](F)C(=O)NCO | 31.5
N[C](F)C(=O)NCCO: N[C-](F)C(=O)NCCO | 34.2
N[C](F)C(=O)NCCl: N[C-](F)C(=O)NCCl | 34.8
[NH]C(N)C(=O)NCCF: [NH-]C(N)C(=O)NCCF | 39.8
[NH]C(N)C(=O)NCF: [NH-]C(N)C(=O)NCF | 40.4
NC(N)C(=O)N[CH]C=O: NC(N)C(=O)N[CH-]C=O | 42.8
[NH]C(N)C(=O)NCC=O: [NH-]C(N)C(=O)NCC=O | 43.3
[NH]C(O)C(=O)NCC=O: [NH-]C(O)C(=O)NCC=O | 45.3
[NH]C(O)C(=O)NCCl: [NH-]C(O)C(=O)NCCl | 46.7
[NH]C(O)C(=O)NCCO: [NH-]C(O)C(=O)NCCO | 47.4
NC(F)C(=O)N[CH]C=O: NC(F)C(=O)N[CH-]C=O | 47.5
NC(O)C(=O)N[CH]C=O: NC(O)C(=O)N[CH-]C=O | 47.8
[NH]C(O)C(=O)NCBr: [NH-]C(O)C(=O)NCBr | 48.6
NC(O)C(=O)NCC[O]: NC(O)C(=O)NCC[O-] | 59.1
NC(F)C(=O)NC[S]: NC(F)C(=O)NC[S-] | 60.3
NC(F)C(=O)NCC[O]: NC(F)C(=O)NCC[O-] | 62.7
NC([O])C(=O)NCC=O: NC([O-])C(=O)NCC=O | 66.5
NC(F)C(=O)NC[O]: NC(F)C(=O)NC[O-] | 68.0
NC([O])C(=O)NCCl: NC([O-])C(=O)NCCl | 69.5
NC([O])C(=O)NCCO: NC([O-])C(=O)NCCO | 70.4
NC([O])C(=O)NCBr: NC([O-])C(=O)NCBr | 72.8
NC(N)C(=O)[N]CCF: NC(N)C(=O)[N-]CCF | 74.6
NC(N)C(=O)[N]CF: NC(N)C(=O)[N-]CF | 78.1
NC(F)C(=O)[N]CO: NC(F)C(=O)[N-]CO | 78.5
NC(F)C(=O)[N]CS: NC(F)C(=O)[N-]CS | 78.6
NC(N)C(=O)[N]CC=O: NC(N)C(=O)[N-]CC=O | 79.0
NC(F)C(=O)[N]CCO: NC(F)C(=O)[N-]CCO | 80.8
NC(F)C(=O)[N]CC=O: NC(F)C(=O)[N-]CC=O | 81.3
NC(O)C(=O)[N]CC=O: NC(O)C(=O)[N-]CC=O | 81.3
NC(O)C(=O)[N]CCO: NC(O)C(=O)[N-]CCO | 82.4
NC(O)C(=O)[N]CCl: NC(O)C(=O)[N-]CCl | 83.1
NC(F)C(=O)[N]CCl: NC(F)C(=O)[N-]CCl | 83.4
NC(O)C(=O)[N]CBr: NC(O)C(=O)[N-]CBr | 85.4